**Proton affinities, computed (isolated molecules, 298.15 K, ±0.5 kcal/mol)**

C=Cc1cccc(CN)c1

| ion formed | atom | proton affinity (kcal/mol) |
| --- | --- | --- |
| C=Cc1cccc(C[NH3+])c1 | N | 221.2 |

C#CCCOC=CN

| ion formed | atom | proton affinity (kcal/mol) |
| --- | --- | --- |
| C#CCCOC=C[NH3+] | N | 219.8 |
| C#CCC[OH+]C=CN | O | 198.2 |